**Calculated bond strengths of COP(OC)OCC(C)C (isolated molecules, 298.15 K, from a machine-learned potential, ±2 kJ/mol)**

bond: radicals formed, bond dissociation enthalpy (kJ/mol)
- C-H: [CH2]C(C)COP(OC)OC + [H] (hydrogen atom), 427
- C-H: COP(OC)OC[C](C)C + [H] (hydrogen atom), 410
- C-H: [CH2]OP(OC)OCC(C)C + [H] (hydrogen atom), 409
- C-H: COP(OC)O[CH]C(C)C + [H] (hydrogen atom), 406
- O-P: CO[P]OC + CC(C)C[O], 400
- O-P: C[O] (methoxy radical) + CO[P]OCC(C)C, 398
- C-C: C[CH]COP(OC)OC + [CH3] (methyl radical), 375
- C-C: [CH2]OP(OC)OC + C[CH]C (isopropyl radical), 366
- C-O: COP([O])OC + [CH2]C(C)C, 250
- C-O: [CH3] (methyl radical) + COP([O])OCC(C)C, 240